A distorted molecule, calculated positions (Å), relaxed positions (Å), forces (eV/Å, ±0.009) and work on the way back, half of force times distance (eV). Atoms in the order of the SMILES, hydrogens last

CC/C=C(/C)[SiH3]

atom,x (Å),y (Å),z (Å),x0 (Å),y0 (Å),z0 (Å),Fx (eV/Å),Fy (eV/Å),Fz (eV/Å),work (eV)
C1,-1.668,-1.282,-1.491,-1.646,-1.307,-1.473,0.841,-3.308,-0.208,0.049
C2,-1.302,0.034,-0.984,-1.276,0.081,-0.954,0.042,3.036,0.801,0.084
C3,0.167,0.259,-0.787,0.204,0.235,-0.785,2.397,-0.494,2.699,0.053
C4,0.895,0.362,0.449,0.858,0.408,0.373,-1.802,0.715,-5.056,0.242
C5,2.371,0.605,0.447,2.361,0.531,0.395,-0.004,-5.399,-3.080,0.280
Si6,-0.007,0.510,1.953,-0.050,0.495,2.005,-1.864,-2.021,1.713,0.100
H7,-2.744,-1.368,-1.655,-2.715,-1.383,-1.663,0.192,-0.057,-0.103,0.004
H8,-1.365,-2.071,-0.702,-1.370,-2.071,-0.747,-0.533,0.997,-1.292,0.030
H9,-1.105,-1.554,-2.448,-1.120,-1.524,-2.403,-0.835,0.391,1.198,0.039
H10,-1.660,0.821,-1.696,-1.633,0.836,-1.660,0.277,-0.444,0.403,0.008
H11,-1.827,0.278,-0.037,-1.793,0.272,-0.012,0.136,-0.317,-0.429,-0.002
H12,0.786,0.175,-1.682,0.784,0.174,-1.705,-0.096,0.186,-0.043,0.000
H13,2.694,1.472,0.832,2.672,1.485,0.824,0.967,3.177,1.331,0.005
H14,2.746,0.447,-0.651,2.773,0.460,-0.612,-0.400,0.552,1.963,0.036
H15,2.817,-0.252,1.036,2.812,-0.249,1.008,-0.097,1.023,-0.488,0.009
H16,0.946,0.519,3.011,0.952,0.551,3.089,0.701,0.142,0.911,0.040
H17,-0.909,1.594,2.104,-0.906,1.696,2.099,-0.574,1.192,-0.060,0.060
H18,-0.935,-0.698,2.223,-0.907,-0.690,2.219,0.653,0.624,-0.261,0.012

Sum of the work: 1.048 eV. Energy above the relaxed shape: 1.050 eV